Proton affinities, computed (gas phase, 298.15 K, ±0.4 kcal/mol)

**CC(N)(F)C#N**

ion formed        atom  proton affinity (kcal/mol)
CC([NH3+])(F)C#N  N     190.1
CC(N)(F)C#[NH+]   N     183.5

**O=Cn1cccn1**

ion formed      atom  proton affinity (kcal/mol)
O=Cn1ccc[nH+]1  N     206.6
[OH+]=Cn1cccn1  O     193.6